## Enthalpies of isomers, computed (isolated molecules, 298.15 K, ±0.4 kcal/mol)

### C5H7FO

isomer,relative enthalpy (kcal/mol)
O=C1CCC[C@@H]1F,0.0
F[C@@H]1CO[C@H]2C[C@@H]12,28.3

### C8H12N2O2

isomer,relative enthalpy (kcal/mol)
C=CC[C@@H]1C(=O)NC(=O)[C@H]1CN,0.0
CC(=O)N[C@@H]1CCC[C@@H](C#N)O1,9.8
C=C[C@@H]1C(=O)NC(=O)[C@H]1N(C)C,15.6
C=CC[C@@H]1C(=O)N[C@@H]1NC(C)=O,17.2
NC(=O)[C@@H]1NC(=O)[C@H]1C1CCC1,19.7
CC#C[C@@H](N)C(=O)NCC(C)=O,40.2

### C13H16O2

isomer,relative enthalpy (kcal/mol)
C=C[C@@H](OC/C=C\O)c1ccc(C)cc1,0.0
C=C[C@@H](CO)OC/C=C/c1ccccc1,4.5
C=C[C@@H](OC/C=C/C)Oc1ccccc1,7.9
C=CC/C=C/CO[C@@H](C=C)c1ccco1,36.0

### C14H21N3O4S2

isomer,relative enthalpy (kcal/mol)
CSCSc1ncncc1O[C@@]12NCOC[C@@]1(O)CCCCO2,0.0
CSCSc1ncncc1O[C@@]12NCOC[C@]1(O)CCCCO2,5.1